Electron affinities of radicals, calculated (gas phase, 298.15 K, from a machine-learned potential, ±0.02 eV)

| radical | anion | electron affinity (eV) |
| --- | --- | --- |
| [O]c1ccnc(-c2ccncc2)n1 | [O-]c1ccnc(-c2ccncc2)n1 | 3.787 |
| [O]c1ccnc(S)n1 | [O-]c1ccnc(S)n1 | 3.632 |
| Oc1ccnc([S])n1 | Oc1ccnc([S-])n1 | 2.876 |
| [O]c1nccc(-c2ccncc2)n1 | [O-]c1nccc(-c2ccncc2)n1 | 3.564 |
| [O]c1ncccn1 | [O-]c1ncccn1 | 3.234 |
| [S]c1nccc(-c2cccs2)n1 | [S-]c1nccc(-c2cccs2)n1 | 2.866 |